Calculated positions (Å) and forces (eV/Å, ±0.009), distorted molecules. Atoms in the order of the SMILES, hydrogens last

N#C[C@@](N)(CC(F)(F)F)[C@@H]1CO1

Energy above the relaxed shape: 5.003 eV

19
positions, forces
N -1.897 -1.137 -1.931 -27.798 -10.711 -20.268
C -1.129 -0.845 -1.390 29.050 11.498 23.113
C 0.003 -0.351 -0.211 -2.459 4.920 -5.857
N 1.197 -0.035 -0.938 1.915 -3.610 0.950
C -0.473 1.118 0.474 -1.943 -6.830 -0.628
C -0.849 2.140 -0.478 -2.186 1.259 -0.022
F 0.121 2.451 -1.308 0.010 0.815 -0.519
F -2.023 1.973 -1.191 1.874 -0.801 0.332
F -1.202 3.151 0.331 0.729 1.476 -0.223
C 0.106 -1.387 0.748 -1.956 -1.750 1.943
C 1.351 -1.582 1.488 -3.946 -3.966 1.885
O 0.855 -2.497 0.416 1.886 0.283 -0.445
H 1.236 0.659 -1.658 -0.660 -0.050 -0.092
H 1.556 -0.991 -1.251 -0.199 2.101 0.118
H -1.505 0.796 0.894 2.038 0.920 0.492
H 0.429 1.233 1.064 -0.582 1.007 0.480
H -0.906 -1.694 1.100 0.881 0.548 0.407
H 1.210 -2.184 2.442 0.767 1.495 -1.061
H 2.102 -0.938 1.284 2.582 1.396 -0.602

N#C[C@H]1CC[C@H](C=O)CC1

Energy above the relaxed shape: 1.253 eV

21
positions, forces
N 3.348 0.124 0.261 3.920 -0.244 -1.703
C 2.344 0.167 0.763 -4.388 0.462 1.102
C 0.955 0.271 1.275 -0.363 -1.215 -4.149
C 0.168 1.445 0.642 4.073 -2.174 -2.819
C 0.025 1.136 -0.875 -1.057 1.399 -0.508
C -0.722 -0.228 -1.111 2.168 0.360 -1.009
C -2.118 -0.130 -0.814 -3.900 -1.888 2.977
O -2.764 -0.932 -0.065 1.982 2.298 -2.324
C -0.026 -1.403 -0.452 2.604 0.744 -1.383
C 0.198 -1.083 0.968 1.297 -0.507 3.270
H 1.126 0.398 2.252 -0.218 0.395 3.925
H -0.737 1.373 1.047 -3.723 0.519 1.896
H 0.721 2.331 0.783 0.073 1.276 0.338
H -0.551 2.027 -1.381 0.798 -1.758 0.863
H 0.990 1.103 -1.414 -0.321 -0.072 0.548
H -0.635 -0.342 -2.183 -0.270 -0.160 -0.575
H -2.657 0.740 -1.214 -0.018 -0.035 -0.152
H -0.505 -2.346 -0.570 -0.772 -0.469 -0.084
H 1.013 -1.551 -0.951 -1.568 0.402 0.635
H -0.750 -1.110 1.545 0.471 0.240 -0.370
H 0.862 -1.857 1.449 -0.788 0.426 -0.479